Geometry, calculated (isolated molecules, Å, at the energy minimum)

C=C[C@@H](Cl)[S@@](C)=O, C4H7ClOS:

14
C4H7ClOS
H -0.9644 1.0939 -1.2245
Cl 0.5529 0.6522 2.1473
C 0.4203 1.0488 0.4271
O 1.5320 0.4760 -1.9057
H 1.7258 -2.2011 -0.7888
H 0.0564 -1.5671 -0.7342
H -2.9353 0.2637 -0.0625
C -2.0001 0.3822 0.4641
S 1.7272 0.1105 -0.4843
C 1.0406 -1.5324 -0.2739
H 0.9959 -1.7786 0.7843
C -0.9260 0.8434 -0.1713
H -1.9725 0.1274 1.5134
H 0.7472 2.0811 0.3090

Rotational constants (GHz): 2.439, 1.438, 1.174

CCc1cncc(OC(C)=O)c1, C9H11NO2:

23
C9H11NO2
H 1.6758 1.3998 -2.0016
H 0.2644 -2.5615 2.0161
O 0.4450 2.1079 0.2493
H -0.2692 -0.0569 1.5153
C 0.5567 -1.5400 0.1706
C -0.5306 4.2378 0.1224
C 0.2610 -0.2451 0.5909
H 0.7127 -3.5992 0.6767
C 1.3573 0.5742 -1.3795
H -1.5449 -3.2639 -0.3526
C -0.4145 2.8753 -0.4864
H 0.4511 4.7046 0.1610
C 0.6690 0.8112 -0.1971
N 1.6500 -0.6561 -1.7924
C 0.1015 -2.7391 0.9520
H -1.6917 -3.9181 1.2815
C -1.3725 -3.0533 0.7021
H 1.5107 -2.6661 -1.3872
O -0.9784 2.4819 -1.4661
H -2.0002 -2.2067 0.9783
H -0.8955 4.1512 1.1434
C 1.2528 -1.6769 -1.0275
H -1.2104 4.8390 -0.4696

Rotational constants (GHz): 1.836, 0.527, 0.462

CP(C)c1cccc(Cc2ccc(N)cc2)c1, C15H18NP:

35
C15H18NP
C 0.9408 0.0460 -1.0043
H 1.7140 -3.6055 1.0292
H -1.2137 1.8508 3.6612
H -0.0867 2.7353 1.6612
C -2.2659 0.6463 0.1590
P 2.5876 -2.2618 -0.7846
H 0.1604 2.8871 -0.6694
H 4.2609 -0.6499 -0.0690
C -2.5423 0.5769 2.5589
H 0.9276 -0.0328 -4.8550
C -0.8806 2.0081 1.5449
C -2.9080 0.1460 1.2802
C 0.2242 1.0154 -1.7017
H 2.8641 -0.6007 1.0258
C -1.2420 1.5892 0.2687
C 1.6504 -0.9691 -3.0631
H -3.1221 0.6278 4.5015
C -0.5336 2.0953 -0.9606
C 1.6577 -0.9519 -1.6671
H 0.7687 -2.1107 0.8817
H -1.2523 2.5497 -1.6457
H 0.5274 -3.4409 -0.2669
C 3.5142 -1.2543 0.4435
H -0.3332 1.7156 -3.6512
C 0.9370 -0.0097 -3.7740
H 0.9187 0.0680 0.0789
H -4.0812 -0.3151 3.5314
C 1.2679 -2.9039 0.3239
C -1.5173 1.5129 2.6786
N -3.1492 0.0286 3.6932
H 4.0320 -1.9295 1.1247
H 2.2004 -1.7397 -3.5872
H -3.6958 -0.5884 1.1704
C 0.2274 0.9743 -3.0959
H -2.5575 0.2906 -0.8214

Rotational constants (GHz): 0.605, 0.262, 0.211

C#CCC[C@@H](C)O[N+](=O)[O-], C6H9NO3:

19
C6H9NO3
C 2.4691 1.2538 -1.6356
C 1.7231 0.4382 0.7913
H 1.2587 1.2657 1.3272
H -0.9723 -2.3790 -0.7495
C 0.7447 -0.7351 0.7075
H 0.4884 -1.0657 1.7151
C 2.1486 0.8981 -0.5294
O -1.1479 0.6358 0.7534
O -2.2719 1.1887 -1.0989
C -1.4571 -1.5975 -0.1660
N -2.0838 1.4195 0.0699
H 1.2204 -1.5729 0.1965
H 2.5997 0.1365 1.3643
C -0.5296 -0.4096 -0.0464
H 2.7635 1.5799 -2.6020
H -2.3817 -1.3235 -0.6671
O -2.5895 2.2511 0.7699
H -0.2932 0.0109 -1.0215
H -1.6892 -1.9948 0.8212

Rotational constants (GHz): 1.833, 0.873, 0.756

CC(=O)O[C@@H]1C[C@@H]1/C=C/c1ccc(F)cc1, C13H13FO2:

29
C13H13FO2
H -3.1549 -0.6508 0.2762
H -3.7956 -2.3583 0.3184
H -1.4894 -3.2675 0.4641
C -0.1419 0.4120 -2.9895
H 0.7385 0.2856 -3.6091
H 0.0845 1.0902 -2.1669
C 1.9771 0.4132 0.8011
C 0.6915 0.7490 1.2420
C 2.8637 2.3746 1.8269
C -2.9829 -1.6954 0.0658
F 3.9170 3.1609 2.1064
H -2.3962 -2.8318 -1.7843
H 0.5239 -1.8959 0.6307
C 3.0690 1.2181 1.0950
C 0.5284 1.9351 1.9635
C -2.1831 -1.9829 -1.1530
C 1.6096 2.7542 2.2657
H -0.4602 2.2166 2.3012
C -0.5421 -0.9099 -2.4114
H -0.9595 0.8409 -3.5625
C -1.5741 -2.2202 0.2102
C -0.4792 -0.0871 0.9500
H 4.0630 0.9699 0.7541
O -1.7746 -0.8331 -1.8539
H -1.4384 0.4166 0.9974
O 0.1247 -1.9100 -2.4067
H 2.1242 -0.4748 0.2019
H 1.4904 3.6688 2.8269
C -0.4336 -1.3880 0.6398

Rotational constants (GHz): 1.074, 0.263, 0.236

CC(=O)O[C@@H]1C[C@H]1/C=C/c1ccc(F)cc1, C13H13FO2:

29
C13H13FO2
H -1.2663 -1.5603 1.1987
H 2.6585 -0.7792 -2.8302
H -0.2111 1.2782 0.1335
H -2.8315 -1.5119 5.1459
C 0.0720 1.3872 -2.6127
H -1.8573 -0.0972 5.5116
O -2.6392 0.2199 2.5506
H -0.6429 2.6107 -4.2410
C 1.9547 0.4440 -4.4372
H -3.5334 0.1161 4.9541
C 0.4448 -0.1985 1.5868
F 1.0262 1.8653 -6.0589
H -0.6781 1.7460 -1.9223
H 1.6911 -0.9655 -0.6927
C 0.8707 -1.6263 1.8399
H 2.6728 0.0899 -5.1614
O -1.0844 -1.2419 3.2648
C 0.4064 0.3925 0.2331
C 1.9348 -0.0336 -3.1319
H 1.3944 -1.8189 2.7635
C 1.0499 -0.1013 -0.8306
C 1.0062 0.4312 -2.1971
C -2.6354 -0.4825 4.8555
C 1.0229 1.3961 -4.8000
H 1.1579 -2.2459 1.0047
C 0.0763 1.8763 -3.9106
C -2.1578 -0.4351 3.4361
C -0.5619 -1.2465 1.9544
H 0.6596 0.4911 2.3936

Rotational constants (GHz): 1.670, 0.166, 0.153